Geometry of COC/C=C/[C@@H]1C[C@@H]1CCl, C8H13ClO (calculated, gas phase, Å, at the energy minimum)

23
COC/C=C/[C@@H]1C[C@@H]1CCl C8H13ClO
C -0.728 1.401 2.424
O 0.568 0.939 2.743
C 0.770 -0.405 2.342
C 0.944 -0.542 0.861
C 0.094 -1.212 0.080
C 0.189 -1.370 -1.388
C 1.135 -0.564 -2.229
C -0.344 -0.300 -2.319
C -0.861 0.981 -1.759
Cl -2.553 0.799 -1.185
H -1.490 0.803 2.934
H -0.791 2.430 2.765
H -0.926 1.363 1.351
H 1.672 -0.729 2.859
H -0.065 -1.030 2.679
H 1.813 -0.052 0.436
H -0.765 -1.687 0.544
H 0.000 -2.377 -1.736
H 1.618 -1.050 -3.062
H 1.734 0.186 -1.733
H -0.860 -0.654 -3.201
H -0.876 1.771 -2.504
H -0.279 1.302 -0.901

Rotational constants (GHz): 1.352, 0.758, 0.546